# Calculated conformers of CO[C@@](O)(CCl)c1ccc([N+](=O)[O-])cc1 (gas phase, atoms numbered as in the SMILES, hydrogens last, ±0.4 kJ/mol)

{"conformer": "1", "shape": "C1-O2-C3-O4 55°; O2-C3-O4-H19 70°; O2-C3-C5-Cl6 -69°; O2-C3-C7-C8 143°; C9-C10-N11-O12 -1°", "delta_e_kj_per_mol": 0.0}
{"conformer": "2", "shape": "C1-O2-C3-O4 -64°; O2-C3-O4-H19 -64°; O2-C3-C5-Cl6 55°; O2-C3-C7-C8 -21°; C9-C10-N11-O12 1°", "delta_e_kj_per_mol": 8.1}
{"conformer": "3", "shape": "C1-O2-C3-O4 58°; O2-C3-O4-H19 66°; O2-C3-C5-Cl6 -179°; O2-C3-C7-C8 -41°; C9-C10-N11-O12 -180°", "delta_e_kj_per_mol": 8.2}
{"conformer": "4", "shape": "C1-O2-C3-O4 53°; O2-C3-O4-H19 -87°; O2-C3-C5-Cl6 175°; O2-C3-C7-C8 153°; C9-C10-N11-O12 0°", "delta_e_kj_per_mol": 15.5}
{"conformer": "5", "shape": "C1-O2-C3-O4 -59°; O2-C3-O4-H19 -66°; O2-C3-C5-Cl6 174°; O2-C3-C7-C8 150°; C9-C10-N11-O12 180°", "delta_e_kj_per_mol": 15.9}